Relaxed molecules, calculated positions (Å). Atoms in no particular order

atom	x (Å)	y (Å)	z (Å)
C1	0.917	-0.607	-1.324
C2	-0.223	-0.681	2.172
C3	0.482	0.492	-2.222
F4	1.189	0.454	-3.359
H5	-1.173	-0.535	2.677
H6	-0.386	1.775	0.543
F7	0.705	0.116	2.845
F8	0.654	1.721	-1.703
H9	1.059	-1.750	0.376
H10	1.627	-1.274	-1.783
H11	-1.821	1.037	1.270
N12	-0.335	-0.325	0.812
H13	0.118	-1.709	2.266
C14	-1.045	0.910	0.519
H15	-1.518	0.845	-0.454
F16	-0.816	0.420	-2.580
C17	0.565	-0.889	-0.056

Bonds of each atom but hydrogen, with their lengths:
C1: C3 1.484, H10 1.077, C17 1.346
C2: H5 1.086, F7 1.396, N12 1.410, H13 1.087
C3: C1 1.484, F4 1.339, F8 1.345, F16 1.348
F4: C3 1.339
F7: C2 1.396
F8: C3 1.345
N12: C2 1.410, C14 1.454, C17 1.372
C14: H6 1.088, H11 1.087, N12 1.454, H15 1.084
F16: C3 1.348
C17: C1 1.346, H9 1.083, N12 1.372

Double bond: C1=C17

C17=C1 Z: N12 and C3 on the same side

SMILES: CN(/C=C\C(F)(F)F)CF

Atoms in the order of the SMILES: C14, N12, C17, C1, C3, F4, F16, F8, C2, F7

atom	x (Å)	y (Å)	z (Å)
H1	3.023	-2.277	0.845
C2	0.310	0.901	-0.735
H3	1.206	-2.608	0.750
C4	-1.011	-0.516	2.365
H5	2.779	-0.406	-0.683
H6	-0.181	-0.791	2.993
C7	0.611	-0.571	-1.021
C8	2.055	-2.013	0.442
H9	-0.596	1.191	-1.273
H10	1.601	-2.610	-2.520
C11	0.124	1.204	0.751
C12	-0.214	3.645	0.160
O13	-2.194	0.464	0.751
C14	1.906	-0.989	-0.398
H15	1.472	-0.236	-2.968
H16	1.032	0.903	1.283
C17	-0.119	2.662	1.052
H18	-0.193	-1.186	-0.604
N19	0.789	-2.196	-2.962
H20	-0.009	-2.734	-2.648
H21	-0.232	2.894	2.106
C22	0.648	-0.810	-2.538
H23	-0.122	3.472	-0.903
C24	-3.023	-0.380	1.424
C25	-2.357	-1.006	2.424
H26	1.126	1.518	-1.123
C27	-0.967	0.370	1.338
H28	-2.767	-1.725	3.110
H29	-0.392	4.661	0.480
H30	-4.038	-0.418	1.076
H31	-0.271	-0.415	-2.977

Bonds of each atom but hydrogen, with their lengths:
C2: C7 1.529, H9 1.093, C11 1.528, H26 1.094
C4: H6 1.077, C25 1.434, C27 1.357
C7: C2 1.529, C14 1.497, H18 1.095, C22 1.536
C8: H1 1.081, H3 1.082, C14 1.333
C11: C2 1.528, H16 1.095, C17 1.508, C27 1.493
C12: C17 1.331, H23 1.081, H29 1.080
O13: C24 1.361, C27 1.363
C14: H5 1.088, C7 1.497, C8 1.333
C17: C11 1.508, C12 1.331, H21 1.085
N19: H10 1.013, H20 1.012, C22 1.456
C22: C7 1.536, H15 1.092, N19 1.456, H31 1.092
C24: O13 1.361, C25 1.355, H30 1.074
C25: C4 1.434, C24 1.355, H28 1.075
C27: C4 1.357, C11 1.493, O13 1.363

Double bonds: C8=C14, C12=C17
Aromatic bonds: C4:C25, C4:C27, O13:C24, O13:C27, C24:C25

C7 [C@H]: H18, C22, C2 anticlockwise seen from C14
C11 [C@@H]: H16, C17, C27 clockwise seen from C2

SMILES: C=C[C@H](CN)C[C@@H](C=C)c1ccco1

Atoms in the order of the SMILES: C8, C14, C7, C22, N19, C2, C11, C17, C12, C27, C4, C25, C24, O13

atom	x (Å)	y (Å)	z (Å)
H1	-1.638	1.750	0.148
C2	-0.785	-1.597	0.226
C3	0.154	0.685	-0.366
C4	1.491	2.895	0.667
C5	1.547	0.731	-0.359
H6	-1.556	-0.236	-1.252
Cl7	2.323	4.271	1.307
H8	-1.246	-3.635	-1.558
C9	0.103	2.876	0.669
C10	2.222	1.831	0.156
H11	-1.282	-1.134	1.084
C12	-0.575	-0.528	-0.873
H13	-0.027	-0.980	-1.701
H14	-3.184	-2.430	-0.767
C15	-0.556	1.767	0.153
H16	-2.065	-4.006	0.691
Si17	-1.885	-3.016	-0.384
N18	1.504	-2.592	1.000
H19	-0.446	3.716	1.066
H20	2.114	-0.102	-0.752
H21	3.300	1.867	0.162
C22	0.488	-2.135	0.684

Bonds of each atom but hydrogen, with their lengths:
C2: H11 1.094, C12 1.547, Si17 1.896, C22 1.456
C3: C5 1.394, C12 1.503, C15 1.394
C4: Cl7 1.731, C9 1.388, C10 1.388
C5: C3 1.394, C10 1.390, H20 1.082
Cl7: C4 1.731
C9: C4 1.388, C15 1.389, H19 1.079
C10: C4 1.388, C5 1.390, H21 1.079
C12: C2 1.547, C3 1.503, H6 1.091, H13 1.091
C15: H1 1.082, C3 1.394, C9 1.389
Si17: C2 1.896, H8 1.473, H14 1.476, H16 1.472
N18: C22 1.158
C22: C2 1.456, N18 1.158

Triple bond: N18#C22
Aromatic bonds: C3:C5, C3:C15, C4:C9, C4:C10, C5:C10, C9:C15

C2 [C@H]: H11, Si17, C12 anticlockwise seen from C22

SMILES: N#C[C@H]([SiH3])Cc1ccc(Cl)cc1

Atoms in the order of the SMILES: N18, C22, C2, Si17, C12, C3, C15, C9, C4, Cl7, C10, C5